Computed conformers (isolated molecules, atoms numbered as in the SMILES, hydrogens last, from a machine-learned potential, ±0.1 kcal/mol):

**C=C(Cl)/C=C/c1cccs1**

conformer: shape | ΔE (kcal/mol)
- 1: C1-C2-C4-C5 180°; C4-C5-C6-C7 180° | 0.00
- 2: C1-C2-C4-C5 -180°; C4-C5-C6-C7 0° | 1.18
- 3: C1-C2-C4-C5 -36°; C4-C5-C6-C7 173° | 3.06
- 4: C1-C2-C4-C5 -33°; C4-C5-C6-C7 -3° | 4.09

17
C=C(Cl)/C=C/c1cccs1 conformer 1, 0.00 kcal/mol
C 3.123 -2.293 0.059
C 2.557 -1.097 0.255
Cl 3.542 0.218 0.817
C 1.151 -0.825 0.026
C 0.542 0.358 0.212
C -0.862 0.620 -0.018
C -1.503 1.822 0.166
C -2.886 1.772 -0.146
C -3.277 0.532 -0.564
S -1.971 -0.577 -0.579
H 4.172 -2.461 0.241
H 2.514 -3.114 -0.291
H 0.583 -1.681 -0.323
H 1.122 1.203 0.560
H -0.988 2.705 0.513
H -3.558 2.611 -0.066
H -4.260 0.209 -0.861

17
C=C(Cl)/C=C/c1cccs1 conformer 2, 1.18 kcal/mol
C -2.738 1.725 1.943
C -1.451 1.731 1.578
Cl -0.423 3.012 2.144
C -0.850 0.721 0.728
C 0.436 0.690 0.340
C 1.010 -0.334 -0.511
C 0.429 -1.439 -1.091
C 1.338 -2.200 -1.864
C 2.600 -1.669 -1.865
S 2.680 -0.246 -0.927
H -3.151 2.492 2.578
H -3.382 0.931 1.594
H -1.536 -0.053 0.406
H 1.100 1.477 0.677
H -0.612 -1.695 -0.968
H 1.073 -3.100 -2.396
H 3.477 -2.042 -2.365

17
C=C(Cl)/C=C/c1cccs1 conformer 3, 3.06 kcal/mol
C 1.517 2.754 1.573
C 1.925 1.485 1.513
Cl 3.252 0.959 2.512
C 1.367 0.436 0.665
C 0.057 0.350 0.382
C -0.558 -0.637 -0.480
C -1.906 -0.815 -0.678
C -2.203 -1.878 -1.570
C -1.076 -2.489 -2.039
S 0.347 -1.777 -1.404
H 1.963 3.456 2.259
H 0.733 3.091 0.912
H 2.064 -0.301 0.283
H -0.627 1.056 0.839
H -2.650 -0.202 -0.192
H -3.202 -2.174 -1.850
H -1.004 -3.314 -2.726

17
C=C(Cl)/C=C/c1cccs1 conformer 4, 4.09 kcal/mol
C -1.624 -2.872 1.262
C -0.450 -2.693 0.656
Cl 0.508 -4.079 0.213
C 0.163 -1.414 0.306
C -0.554 -0.337 -0.054
C 0.005 0.964 -0.371
C 1.308 1.405 -0.332
C 1.446 2.755 -0.736
C 0.249 3.328 -1.072
S -1.042 2.225 -0.901
H -2.016 -3.859 1.448
H -2.192 -2.013 1.588
H 1.244 -1.375 0.331
H -1.631 -0.433 -0.134
H 2.134 0.783 -0.024
H 2.386 3.282 -0.773
H 0.064 4.334 -1.406

**NS(=O)(=O)c1nnoc1/N=C\[C@@H]1CNc2oncc2C1**

- 1: H21-N1-S2-O3 -175°; N1-S2-C5-N6 -40°; O8-C9-N10-C11 78°; N10-C11-C12-C13 102°; hydrogen bond N14-H···O4 2.13 Å | 0.00
- 2: H21-N1-S2-O3 -174°; N1-S2-C5-N6 74°; O8-C9-N10-C11 -117°; N10-C11-C12-C13 -125° | 3.03
- 3: H21-N1-S2-O3 -127°; N1-S2-C5-N6 -69°; O8-C9-N10-C11 -111°; N10-C11-C12-C13 -132° | 3.73
- 4: H21-N1-S2-O3 44°; N1-S2-C5-N6 44°; O8-C9-N10-C11 -83°; N10-C11-C12-C13 32°; hydrogen bond N1-H···N17 2.08 Å | 3.89
- 5: H21-N1-S2-O3 -48°; N1-S2-C5-N6 51°; O8-C9-N10-C11 119°; N10-C11-C12-C13 -107° | 4.03

**CCCCCOOC**

- 1: C1-C2-C3-C4 -180°; C2-C3-C4-C5 178°; C3-C4-C5-O6 -62°; C4-C5-O6-O7 -72°; C5-O6-O7-C8 132° | 0.00
- 2: C1-C2-C3-C4 -180°; C2-C3-C4-C5 177°; C3-C4-C5-O6 65°; C4-C5-O6-O7 -178°; C5-O6-O7-C8 121° | 0.17
- 3: C1-C2-C3-C4 -179°; C2-C3-C4-C5 -178°; C3-C4-C5-O6 179°; C4-C5-O6-O7 71°; C5-O6-O7-C8 -130° | 0.22
- 4: C1-C2-C3-C4 180°; C2-C3-C4-C5 178°; C3-C4-C5-O6 64°; C4-C5-O6-O7 -180°; C5-O6-O7-C8 -121° | 0.27
- 5: C1-C2-C3-C4 175°; C2-C3-C4-C5 60°; C3-C4-C5-O6 59°; C4-C5-O6-O7 -179°; C5-O6-O7-C8 116° | 0.48